Calculated effects of one substituent (gas phase, 298.15 K, from a machine-learned potential, ±0.6 kcal/mol):

Addition of hydrogen cyanide to the carbonyl group with C#N

substituent	molecule	product	reaction enthalpy (kcal/mol)
phenyl	O=C(O)CC(=O)Cc1ccccc1	N#CC(O)(CC(=O)O)Cc1ccccc1	-13.7
methoxy	COCC(=O)CC(=O)O	COCC(O)(C#N)CC(=O)O	-13.7
chloro	O=C(O)CC(=O)CCl	N#CC(O)(CCl)CC(=O)O	-13.5
ethyl	CCCC(=O)CC(=O)O	CCCC(O)(C#N)CC(=O)O	-13.4
4-(trifluoromethyl)phenyl	O=C(O)CC(=O)Cc1ccc(C(F)(F)F)cc1	N#CC(O)(CC(=O)O)Cc1ccc(C(F)(F)F)cc1	-13.4
nitro	O=C(O)CC(=O)C[N+](=O)[O-]	N#CC(O)(CC(=O)O)C[N+](=O)[O-]	-12.3
benzyl	O=C(O)CC(=O)CCc1ccccc1	N#CC(O)(CCc1ccccc1)CC(=O)O	-12.1
tert-butyl	CC(C)(C)CC(=O)CC(=O)O	CC(C)(C)CC(O)(C#N)CC(=O)O	-11.0

Bond dissociation enthalpy

substituent	molecule	product	bond dissociation enthalpy (kcal/mol)
formyl	O=CCCc1cccc(CO)c1	O=C[CH]Cc1cccc(CO)c1 + [H]	90.5
phenyl	OCc1cccc(CCc2ccccc2)c1	OCc1cccc(C[CH]c2ccccc2)c1 + [H]	90.5
acetyl	CC(=O)CCc1cccc(CO)c1	CC(=O)[CH]Cc1cccc(CO)c1 + [H]	91.9
acetoxy	CC(=O)OCCc1cccc(CO)c1	CC(=O)O[CH]Cc1cccc(CO)c1 + [H]	98.5
methyl	CCCc1cccc(CO)c1	C[CH]Cc1cccc(CO)c1 + [H]	99.0
bromo	OCc1cccc(CCBr)c1	OCc1cccc(C[CH]Br)c1 + [H]	99.1
hydroxymethyl	OCCCc1cccc(CO)c1	OC[CH]Cc1cccc(CO)c1 + [H]	99.6
fluoro	OCc1cccc(CCF)c1	OCc1cccc(C[CH]F)c1 + [H]	99.8

Hydrolysis of the C(=O)-N bond with O

substituent	molecule	product	reaction enthalpy (kcal/mol)
bromo	O=C(NC(Br)C(F)(F)F)c1ccccc1	NC(Br)C(F)(F)F + O=C(O)c1ccccc1	0.7
nitro	O=C(NC([N+](=O)[O-])C(F)(F)F)c1ccccc1	NC([N+](=O)[O-])C(F)(F)F + O=C(O)c1ccccc1	0.8
methylsulfonyl	CS(=O)(=O)C(NC(=O)c1ccccc1)C(F)(F)F	CS(=O)(=O)C(N)C(F)(F)F + O=C(O)c1ccccc1	2.1
methyl	CC(NC(=O)c1ccccc1)C(F)(F)F	CC(N)C(F)(F)F + O=C(O)c1ccccc1	2.6
methoxycarbonyl	COC(=O)C(NC(=O)c1ccccc1)C(F)(F)F	COC(=O)C(N)C(F)(F)F + O=C(O)c1ccccc1	3.4
formyl	O=CC(NC(=O)c1ccccc1)C(F)(F)F	NC(C=O)C(F)(F)F + O=C(O)c1ccccc1	3.8
dimethylamino	CN(C)C(NC(=O)c1ccccc1)C(F)(F)F	CN(C)C(N)C(F)(F)F + O=C(O)c1ccccc1	4.0
acetyl	CC(=O)C(NC(=O)c1ccccc1)C(F)(F)F	CC(=O)C(N)C(F)(F)F + O=C(O)c1ccccc1	4.3